## Enthalpies of isomers of C11H12BBrClN5O3S2, calculated (gas phase, 298.15 K, from a machine-learned potential, ±0.3 kcal/mol)

isomer,enthalpy above the lowest of these (kcal/mol)
OB(O)S[C@@H]1CC[C@@H](/N=N\c2c(O[C@@H](Cl)Br)cnc3snnc23)C1,7.9
OB(O)S[C@@H]1CC[C@H](/N=N\c2c(O[C@@H](Cl)Br)cnc3snnc23)C1,7.9
OB(O)S[C@@H]1CC[C@H](/N=N/c2c(O[C@@H](Cl)Br)cnc3snnc23)C1,0.8
OB(O)S[C@@H]1CC[C@@H](/N=N/c2c(O[C@H](Cl)Br)cnc3snnc23)C1,0.0